# Computed bond strengths (isolated molecules, 298.15 K, machine-learned potential, ±0.02 eV)

## CC(C)(C)c1cocc1Cl

bond	radicals formed	bond dissociation enthalpy (eV)
C-C	methyl radical, [CH3] + C[C](C)c1cocc1Cl	3.433
C-C	tert-butyl radical, C[C](C)C + Clc1[c]coc1	4.717
C-Cl	CC(C)(C)c1[c]coc1 + chlorine atom, [Cl]	4.350
C-H	[CH2]C(C)(C)c1cocc1Cl + hydrogen atom, [H]	4.463
C-H	CC(C)(C)c1[c]occ1Cl + hydrogen atom, [H]	5.179
C-H	CC(C)(C)c1co[c]c1Cl + hydrogen atom, [H]	5.252

## OB(O)CCC(S)Br

bond	radicals formed	bond dissociation enthalpy (eV)
B-O	hydroxyl radical, [OH] + O[B]CCC(S)Br	6.455
C-B	O[B]O + [CH2]CC(S)Br	4.500
C-C	[CH2]B(O)O + [CH2]C(S)Br	3.627
C-C	[CH2]CB(O)O + S[CH]Br	3.604
C-S	OB(O)CC[CH]Br + sulfanyl radical, [SH]	3.112
C-Br	OB(O)CC[CH]S + bromine atom, [Br]	2.734
O-H	[O]B(O)CCC(S)Br + hydrogen atom, [H]	4.946
C-H	OB(O)[CH]CC(S)Br + hydrogen atom, [H]	4.120
C-H	OB(O)C[CH]C(S)Br + hydrogen atom, [H]	4.178
C-H	OB(O)CC[C](S)Br + hydrogen atom, [H]	4.031
S-H	OB(O)CCC([S])Br + hydrogen atom, [H]	3.773

## NNC(=S)NC(F)(F)F

bond	radicals formed	bond dissociation enthalpy (eV)
N-N	amino radical, [NH2] + [NH]C(=S)NC(F)(F)F	2.730
C-N	[NH]N + FC(F)(F)N[C]=S	3.342
C-N	NN[C]=S + [NH]C(F)(F)F	3.927
C-N	[NH]C(=S)NN + F[C](F)F	3.885
C-F	NNC(=S)N[C](F)F + fluorine atom, [F]	5.370
N-H	[NH]NC(=S)NC(F)(F)F + hydrogen atom, [H]	3.593
N-H	N[N]C(=S)NC(F)(F)F + hydrogen atom, [H]	3.392
N-H	NNC(=S)[N]C(F)(F)F + hydrogen atom, [H]	4.129

## ClCc1cccc(Cl)c1

bond	radicals formed	bond dissociation enthalpy (eV)
C-Cl	chlorine atom, [Cl] + [CH2]c1cccc(Cl)c1	3.089
C-C	[CH2]Cl + Clc1c[c]ccc1	4.360
C-Cl	ClCc1c[c]ccc1 + chlorine atom, [Cl]	4.197
C-H	Cl[CH]c1cccc(Cl)c1 + hydrogen atom, [H]	3.742
C-H	ClCc1[c]ccc(Cl)c1 + hydrogen atom, [H]	4.938
C-H	ClCc1c[c]cc(Cl)c1 + hydrogen atom, [H]	4.905
C-H	ClCc1cc[c]c(Cl)c1 + hydrogen atom, [H]	4.977
C-H	ClCc1[c]c(Cl)ccc1 + hydrogen atom, [H]	4.984

## NC(=O)CC(CO)OC(F)(F)F

bond	radicals formed	bond dissociation enthalpy (eV)
C-N	amino radical, [NH2] + O=[C]CC(CO)OC(F)(F)F	4.319
C-C	N[C]=O + [CH2]C(CO)OC(F)(F)F	3.837
C-C	[CH2]C(N)=O + OC[CH]OC(F)(F)F	3.830
C-C	NC(=O)C[CH]OC(F)(F)F + [CH2]O	3.797
C-O	[CH2]C(CC(N)=O)OC(F)(F)F + hydroxyl radical, [OH]	4.157
C-O	NC(=O)C[CH]CO + [O]C(F)(F)F	4.230
C-O	NC(=O)CC([O])CO + F[C](F)F	4.419
C-F	NC(=O)CC(CO)O[C](F)F + fluorine atom, [F]	5.552
N-H	[NH]C(=O)CC(CO)OC(F)(F)F + hydrogen atom, [H]	4.877
C-H	NC(=O)[CH]C(CO)OC(F)(F)F + hydrogen atom, [H]	4.156
C-H	NC(=O)C[C](CO)OC(F)(F)F + hydrogen atom, [H]	4.235
C-H	NC(=O)CC([CH]O)OC(F)(F)F + hydrogen atom, [H]	4.064
O-H	NC(=O)CC(C[O])OC(F)(F)F + hydrogen atom, [H]	4.590

## N#CCC(O)C(O)c1ccc(F)cc1

bond	radicals formed	bond dissociation enthalpy (eV)
C-C	[C]#N + [CH2]C(O)C(O)c1ccc(F)cc1	5.294
C-C	[CH2]C#N + O[CH]C(O)c1ccc(F)cc1	3.573
C-O	N#CC[CH]C(O)c1ccc(F)cc1 + hydroxyl radical, [OH]	4.302
C-C	N#CC[CH]O + O[CH]c1ccc(F)cc1	3.300
C-O	N#CCC(O)[CH]c1ccc(F)cc1 + hydroxyl radical, [OH]	3.835
C-C	N#CCC(O)[CH]O + Fc1cc[c]cc1	4.422
C-F	N#CCC(O)C(O)c1cc[c]cc1 + fluorine atom, [F]	5.487
C-H	N#C[CH]C(O)C(O)c1ccc(F)cc1 + hydrogen atom, [H]	4.136
C-H	N#CC[C](O)C(O)c1ccc(F)cc1 + hydrogen atom, [H]	4.117
O-H	N#CCC([O])C(O)c1ccc(F)cc1 + hydrogen atom, [H]	4.680
C-H	N#CCC(O)[C](O)c1ccc(F)cc1 + hydrogen atom, [H]	3.705
O-H	N#CCC(O)C([O])c1ccc(F)cc1 + hydrogen atom, [H]	4.652
C-H	N#CCC(O)C(O)c1[c]cc(F)cc1 + hydrogen atom, [H]	4.899
C-H	N#CCC(O)C(O)c1c[c]c(F)cc1 + hydrogen atom, [H]	5.010

## CC(=O)C(C)CCC1CC1

bond	radicals formed	bond dissociation enthalpy (eV)
C-C	methyl radical, [CH3] + CC([C]=O)CCC1CC1	3.640
C-C	acetyl radical, C[C]=O + C[CH]CCC1CC1	3.554
C-C	CC(=O)[CH]CCC1CC1 + methyl radical, [CH3]	3.491
C-C	C[CH]C(C)=O + [CH2]CC1CC1	3.460
C-C	[CH2]C(C)C(C)=O + [CH2]C1CC1	3.790
C-C	[CH2]CC(C)C(C)=O + [CH]1CC1	4.277
C-H	[CH2]C(=O)C(C)CCC1CC1 + hydrogen atom, [H]	4.168
C-H	C[C](CCC1CC1)C(C)=O + hydrogen atom, [H]	3.838
C-H	[CH2]C(CCC1CC1)C(C)=O + hydrogen atom, [H]	4.390
C-H	CC(=O)C(C)[CH]CC1CC1 + hydrogen atom, [H]	4.296
C-H	CC(=O)C(C)C[CH]C1CC1 + hydrogen atom, [H]	4.179
C-H	CC(=O)C(C)CC[C]1CC1 + hydrogen atom, [H]	4.586
C-H	CC(=O)C(C)CCC1[CH]C1 + hydrogen atom, [H]	4.719

## N#Cc1ccnc(Cl)c1

bond	radicals formed	bond dissociation enthalpy (eV)
C-C	[C]#N + Clc1c[c]ccn1	5.645
C-Cl	N#Cc1c[c]ncc1 + chlorine atom, [Cl]	4.007
C-H	N#Cc1[c]cnc(Cl)c1 + hydrogen atom, [H]	5.036
C-H	N#Cc1c[c]nc(Cl)c1 + hydrogen atom, [H]	4.730
C-H	N#Cc1[c]c(Cl)ncc1 + hydrogen atom, [H]	5.042